**Reaction enthalpies from bond strengths, computed (gas phase, 298.15 K, bond dissociation enthalpies in kJ/mol, machine-learned potential, ±2 kJ/mol)**

CSC1CCC(NC(C)=O)C(Cl)C1 + Cl (hydrogen chloride) → CC(=O)Cl (acetyl chloride) + CSC1CCC(N)C(Cl)C1
Broken: C-N in CSC1CCC(NC(C)=O)C(Cl)C1 409, Cl-H in Cl (hydrogen chloride) 431
Formed: C-Cl in CC(=O)Cl (acetyl chloride) 352, N-H in CSC1CCC(N)C(Cl)C1 423
ΔH = 840 - 775 = 65 kJ/mol